## (BN)2 clusters by shape (from a machine-learned potential, ±1.7 kJ/mol), calculated

| shape | neighbours per atom | length × width × height (Å) | energy above the lowest (kJ/mol) |
| --- | --- | --- | --- |
| chain | 1.5 | 3.9 × 0.0 × 0.0 | 17 |
| flat ring | 2.0 | 2.0 × 1.3 × 0.0 | 0 |
| puckered ring | 2.0 | 1.4 × 1.4 × 0.5 | 124 |

Lowest (Å):
4
B2N2
B       0.094     -0.634     -0.087
N      -0.571     -0.402      1.159
N       0.467      0.585     -0.738
B      -0.196      0.817      0.509

* * *

## (KCl)12 clusters by shape (machine-learned potential, ±1.7 kJ/mol)

| shape | neighbours per atom | length × width × height (Å) | energy above the lowest of the shapes tried (kJ/mol) |
| --- | --- | --- | --- |
| stack of 4 rings of 6 atoms | 3.5 | 9.1 × 6.1 × 5.3 | 54 |
| stack of 2 rings of 12 atoms | 3.0 | 11.1 × 11.0 × 3.1 | 227 |
| stack of 3 rings of 8 atoms | 3.3 | 7.4 × 7.4 × 6.1 | 109 |
| block of 2 × 2 × 6 atoms | 3.7 | 15.0 × 3.2 × 3.2 | 46 |
| block of 2 × 3 × 4 atoms | 3.8 | 9.2 × 6.2 × 3.2 | 0 |
| hollow cage | 3.0 | 8.6 × 8.4 × 8.2 | 160 |

Lowest (Å):
K (0.13, 0.13, 0.21); Cl (-0.01, 0.03, 3.17); K (0.04, 0.05, 6.19); Cl (0.07, 0.11, 9.18); Cl (-0.02, 3.09, 0.06); K (0.01, 3.11, 3.14); Cl (0.00, 3.10, 6.18); K (0.02, 3.11, 9.23); K (0.14, 6.05, 0.19); Cl (-0.00, 6.19, 3.15); K (0.06, 6.14, 6.18); Cl (0.07, 6.10, 9.17); Cl (3.05, 0.09, 0.15); K (3.06, 0.06, 3.14); Cl (3.12, 0.02, 6.17); K (2.98, 0.15, 9.12); K (3.10, 3.09, 0.09); Cl (3.11, 3.11, 3.14); K (3.10, 3.10, 6.18); Cl (3.13, 3.11, 9.27); Cl (3.06, 6.09, 0.14); K (3.07, 6.15, 3.13); Cl (3.12, 6.18, 6.16); K (2.98, 6.07, 9.12)

* * *

## (LiF)8 clusters by shape (±0.017 eV)

| shape | neighbours per atom | length × width × height (Å) | energy above the lowest (eV) |
| --- | --- | --- | --- |
| hollow cage | 3.0 | 4.8 × 3.3 × 3.3 | 0.00 |
| block of 2 × 2 × 4 atoms | 3.5 | 5.5 × 2.1 × 2.1 | 0.07 |
| stack of 2 rings of 8 atoms | 3.0 | 4.3 × 4.3 × 2.0 | 0.20 |

Lowest (Å):
atom,x,y,z
F,-0.067,-0.590,-1.881
Li,-2.997,-0.146,0.161
F,0.433,-0.798,1.909
Li,1.825,-0.146,1.001
Li,0.643,-2.268,0.825
F,-2.937,-1.536,-0.944
Li,-2.470,-2.448,0.573
F,-2.709,-1.095,1.699
Li,-1.200,-0.136,1.802
F,-1.560,0.900,0.329
Li,-0.209,0.895,-0.806
Li,1.635,-0.601,-1.342
F,-0.818,-2.856,0.029
Li,-1.240,-1.832,-1.436
F,2.113,-1.655,0.006
F,1.529,0.945,-0.370

* * *

## (MgS)8 clusters by shape (from a machine-learned potential, ±0.017 eV)

shape	neighbours per atom	length × width × height (Å)	energy above the lowest (eV)
stack of 2 rings of 8 atoms	3.0	5.9 × 5.9 × 2.8	0.68
block of 2 × 2 × 4 atoms	3.5	7.3 × 2.9 × 2.9	0.11
hollow cage	3.0	6.3 × 4.3 × 4.3	0.00

Lowest (Å):
atom,x,y,z
S,0.189,-1.847,3.159
Mg,-1.439,-0.085,2.841
Mg,1.474,0.101,2.827
S,-0.151,1.863,3.161
Mg,-0.532,-2.174,0.917
S,-2.577,-0.884,0.921
S,2.594,0.903,0.898
S,0.895,-2.579,-0.901
Mg,2.183,-0.533,-0.912
Mg,0.546,2.189,0.912
Mg,-2.178,0.541,-0.899
S,-0.891,2.589,-0.900
Mg,0.092,-1.455,-2.826
S,-1.858,-0.169,-3.145
S,1.852,0.172,-3.158
Mg,-0.095,1.458,-2.825

* * *

## (NaCl)24 clusters by shape (±0.017 eV)

shape: stack of 8 rings of 6 atoms, block of 3 × 4 × 4 atoms, stack of 4 rings of 12 atoms, block of 2 × 4 × 6 atoms, stack of 6 rings of 8 atoms
neighbours per atom: 3.8, 4.3, 3.5, 4.2, 3.7
length × width × height (Å): 18.8 × 5.6 × 4.8, 8.4 × 8.4 × 5.7, 10.2 × 10.2 × 8.2, 13.6 × 8.3 × 2.9, 13.5 × 6.7 × 6.7
energy above the lowest of the shapes tried (eV): 1.95, 0.00, 3.66, 0.68, 2.45

Lowest (Å):
48
Na24Cl24
Na      0.133      0.205      0.207
Cl     -0.059     -0.057      2.788
Na      0.046      0.067      5.518
Cl      0.059      0.038      8.164
Cl     -0.061      2.785     -0.056
Na     -0.015      2.718      2.719
Cl     -0.106      2.764      5.434
Na      0.051      2.684      8.132
Na      0.040      5.516      0.060
Cl     -0.112      5.433      2.758
Na     -0.023      5.479      5.474
Cl     -0.059      5.414      8.249
Cl      0.052      8.161      0.026
Na      0.043      8.131      2.673
Cl     -0.062      8.254      5.404
Na      0.134      7.995      7.985
Cl      2.726     -0.059     -0.058
Na      2.731     -0.025      2.734
Cl      2.730     -0.096      5.418
Na      2.733      0.053      8.147
Na      2.727      2.735     -0.024
Cl      2.734      2.721      2.721
Na      2.733      2.701      5.493
Cl      2.734      2.781      8.290
Cl      2.724      5.418     -0.101
Na      2.724      5.493      2.696
Cl      2.730      5.474      5.467
Na      2.730      5.465      8.210
Na      2.726      8.147      0.043
Cl      2.726      8.291      2.770
Na      2.728      8.218      5.453
Cl      2.727      8.259      8.246
Na      5.320      0.206      0.202
Cl      5.520     -0.055      2.782
Na      5.414      0.069      5.514
Cl      5.408      0.040      8.159
Cl      5.515      2.787     -0.064
Na      5.488      2.720      2.712
Cl      5.572      2.766      5.428
Na      5.418      2.686      8.127
Na      5.407      5.518      0.056
Cl      5.566      5.436      2.754
Na      5.483      5.482      5.469
Cl      5.520      5.417      8.244
Cl      5.401      8.163      0.025
Na      5.411      8.132      2.670
Cl      5.517      8.256      5.401
Na      5.321      7.998      7.982

* * *

## (NaI)3 clusters by shape (±0.4 kcal/mol)

shape	neighbours per atom	length × width × height (Å)	energy above the lowest (kcal/mol)
chain	1.7	14.2 × 0.1 × 0.1	35.6
flat ring	2.0	5.5 × 5.4 × 0.0	0.0
flat sheet	2.3	5.8 × 3.7 × 0.0	0.8

Lowest (Å):
atom,x,y,z
I,0.960,1.398,4.021
I,1.819,-0.026,-1.173
I,0.567,5.129,0.064
Na,0.552,3.913,2.677
Na,1.245,2.783,-1.463
Na,1.559,-0.189,1.693